## Bond strengths (computed, gas phase, 298.15 K, machine-learned potential, ±0.5 kcal/mol)

### COCCC(O)=CC1CO1

{"bond": "C-C", "radicals_formed": "[CH2]OC + [CH2]C(O)=CC1CO1", "bond_dissociation_enthalpy_kcal_per_mol": 74.3}
{"bond": "C-O", "radicals_formed": "[CH3] (methyl radical) + [O]CCC(O)=CC1CO1", "bond_dissociation_enthalpy_kcal_per_mol": 83.6}
{"bond": "O-H", "radicals_formed": "COCCC([O])=CC1CO1 + [H] (hydrogen atom)", "bond_dissociation_enthalpy_kcal_per_mol": 84.9}
{"bond": "C-O", "radicals_formed": "C[O] (methoxy radical) + [CH2]CC(O)=CC1CO1", "bond_dissociation_enthalpy_kcal_per_mol": 86.4}
{"bond": "C-H", "radicals_formed": "COC[CH]C(O)=CC1CO1 + [H] (hydrogen atom)", "bond_dissociation_enthalpy_kcal_per_mol": 87.9}
{"bond": "C-H", "radicals_formed": "COCCC(O)=C[C]1CO1 + [H] (hydrogen atom)", "bond_dissociation_enthalpy_kcal_per_mol": 95.3}
{"bond": "C-H", "radicals_formed": "CO[CH]CC(O)=CC1CO1 + [H] (hydrogen atom)", "bond_dissociation_enthalpy_kcal_per_mol": 95.6}
{"bond": "C-H", "radicals_formed": "[CH2]OCCC(O)=CC1CO1 + [H] (hydrogen atom)", "bond_dissociation_enthalpy_kcal_per_mol": 96.5}
{"bond": "C-H", "radicals_formed": "COCCC(O)=CC1[CH]O1 + [H] (hydrogen atom)", "bond_dissociation_enthalpy_kcal_per_mol": 104.8}
{"bond": "C-C", "radicals_formed": "[CH2]COC + O[C]=CC1CO1", "bond_dissociation_enthalpy_kcal_per_mol": 104.9}
{"bond": "C-C", "radicals_formed": "[CH]=C(O)CCOC + [CH]1CO1", "bond_dissociation_enthalpy_kcal_per_mol": 112.6}
{"bond": "C-H", "radicals_formed": "COCCC(O)=[C]C1CO1 + [H] (hydrogen atom)", "bond_dissociation_enthalpy_kcal_per_mol": 113.5}
{"bond": "C-O", "radicals_formed": "COCC[C]=CC1CO1 + [OH] (hydroxyl radical)", "bond_dissociation_enthalpy_kcal_per_mol": 114.7}

### O=CCC(O)c1ccco1

{"bond": "C-C", "radicals_formed": "[CH2]C=O + O[CH]c1ccco1", "bond_dissociation_enthalpy_kcal_per_mol": 67.1}
{"bond": "C-O", "radicals_formed": "O=CC[CH]c1ccco1 + [OH] (hydroxyl radical)", "bond_dissociation_enthalpy_kcal_per_mol": 80.7}
{"bond": "C-H", "radicals_formed": "O=CC[C](O)c1ccco1 + [H] (hydrogen atom)", "bond_dissociation_enthalpy_kcal_per_mol": 81.8}
{"bond": "C-C", "radicals_formed": "[CH]=O (formyl radical) + [CH2]C(O)c1ccco1", "bond_dissociation_enthalpy_kcal_per_mol": 86.3}
{"bond": "C-H", "radicals_formed": "O=[C]CC(O)c1ccco1 + [H] (hydrogen atom)", "bond_dissociation_enthalpy_kcal_per_mol": 90.1}
{"bond": "C-H", "radicals_formed": "O=C[CH]C(O)c1ccco1 + [H] (hydrogen atom)", "bond_dissociation_enthalpy_kcal_per_mol": 93.7}
{"bond": "C-C", "radicals_formed": "O=CC[CH]O + [c]1ccco1", "bond_dissociation_enthalpy_kcal_per_mol": 107.2}
{"bond": "O-H", "radicals_formed": "[O]C(CC=O)c1ccco1 + [H] (hydrogen atom)", "bond_dissociation_enthalpy_kcal_per_mol": 109.3}
{"bond": "C-H", "radicals_formed": "O=CCC(O)c1c[c]co1 + [H] (hydrogen atom)", "bond_dissociation_enthalpy_kcal_per_mol": 119.8}
{"bond": "C-H", "radicals_formed": "O=CCC(O)c1cc[c]o1 + [H] (hydrogen atom)", "bond_dissociation_enthalpy_kcal_per_mol": 120.0}
{"bond": "C-H", "radicals_formed": "O=CCC(O)c1[c]cco1 + [H] (hydrogen atom)", "bond_dissociation_enthalpy_kcal_per_mol": 121.2}

### CC(=O)Nc1ccnc(NC(C)=O)c1

{"bond": "C-N", "radicals_formed": "C[C]=O (acetyl radical) + CC(=O)Nc1cc([NH])ccn1", "bond_dissociation_enthalpy_kcal_per_mol": 87.8}
{"bond": "C-N", "radicals_formed": "CC(=O)Nc1ccnc([NH])c1 + C[C]=O (acetyl radical)", "bond_dissociation_enthalpy_kcal_per_mol": 88.5}
{"bond": "C-C", "radicals_formed": "[CH3] (methyl radical) + CC(=O)Nc1cc(N[C]=O)ccn1", "bond_dissociation_enthalpy_kcal_per_mol": 88.6}
{"bond": "C-C", "radicals_formed": "CC(=O)Nc1ccnc(N[C]=O)c1 + [CH3] (methyl radical)", "bond_dissociation_enthalpy_kcal_per_mol": 88.9}
{"bond": "C-H", "radicals_formed": "[CH2]C(=O)Nc1cc(NC(C)=O)ccn1 + [H] (hydrogen atom)", "bond_dissociation_enthalpy_kcal_per_mol": 97.9}
{"bond": "C-H", "radicals_formed": "[CH2]C(=O)Nc1ccnc(NC(C)=O)c1 + [H] (hydrogen atom)", "bond_dissociation_enthalpy_kcal_per_mol": 98.0}
{"bond": "N-H", "radicals_formed": "CC(=O)[N]c1ccnc(NC(C)=O)c1 + [H] (hydrogen atom)", "bond_dissociation_enthalpy_kcal_per_mol": 102.3}
{"bond": "N-H", "radicals_formed": "CC(=O)[N]c1cc(NC(C)=O)ccn1 + [H] (hydrogen atom)", "bond_dissociation_enthalpy_kcal_per_mol": 103.3}
{"bond": "C-H", "radicals_formed": "CC(=O)Nc1c[c]nc(NC(C)=O)c1 + [H] (hydrogen atom)", "bond_dissociation_enthalpy_kcal_per_mol": 108.3}
{"bond": "C-N", "radicals_formed": "CC([NH])=O + CC(=O)Nc1c[c]ccn1", "bond_dissociation_enthalpy_kcal_per_mol": 111.7}
{"bond": "C-N", "radicals_formed": "CC(=O)Nc1c[c]ncc1 + CC([NH])=O", "bond_dissociation_enthalpy_kcal_per_mol": 112.2}
{"bond": "C-H", "radicals_formed": "CC(=O)Nc1[c]c(NC(C)=O)ncc1 + [H] (hydrogen atom)", "bond_dissociation_enthalpy_kcal_per_mol": 114.2}
{"bond": "C-H", "radicals_formed": "CC(=O)Nc1[c]cnc(NC(C)=O)c1 + [H] (hydrogen atom)", "bond_dissociation_enthalpy_kcal_per_mol": 115.0}